Geometry and vibrations of N#CCCC(=O)/C=C(/O)c1cccs1, C10H9NO2S (computed, gas phase, Å, at the energy minimum)

23
N#CCCC(=O)/C=C(/O)c1cccs1
C 1.543 3.471 -2.041
C -1.999 -2.805 0.139
H -0.939 -2.282 1.954
C -0.433 -0.865 0.439
H -0.943 2.013 -0.360
H 2.908 1.892 1.331
H 1.976 4.132 -2.773
H 1.122 -0.862 1.956
H -0.576 3.828 -2.227
N -2.589 -5.227 0.937
O 2.580 1.003 1.498
C 0.222 3.288 -1.743
C -2.340 -4.158 0.574
C -0.774 -2.280 0.874
C 1.194 1.767 -0.283
H -1.823 -2.811 -0.935
C 1.441 0.800 0.782
H 0.091 -2.923 0.699
S 2.552 2.459 -1.109
C 0.726 -0.296 1.123
O -1.107 -0.305 -0.408
H -2.852 -2.151 0.311
C 0.019 2.312 -0.736

Harmonic vibrations (cm^-1): 21, 40, 64, 72, 78, 122, 176, 183, 189, 276, 285, 346, 368, 423, 442, 504, 518, 560, 563, 598, 654, 688, 719, 737, 766, 784, 852, 862, 874, 931, 945, 964, 1021, 1033, 1070, 1090, 1106, 1144, 1185, 1235, 1253, 1284, 1308, 1316, 1380, 1400, 1434, 1467, 1477, 1478, 1575, 1655, 1736, 2299, 3048, 3084, 3088, 3131, 3180, 3226, 3255, 3266, 3794
Zero-point energy: 106.7 kcal/mol
Entropy at 298.15 K (vibrations below 60 cm^-1 counted as 60): 497.0 J/(mol K)
Rotational constants (GHz): 1.570, 0.250, 0.225